# Isomers (computed, isolated molecules, 298.15 K)

## C8H10O2 (±0.2 kcal/mol)

| isomer | relative enthalpy (kcal/mol) |
| --- | --- |
| C=CC/C=C/C(=O)CC=O | 0.0 |
| C=CC/C=C\C(=O)CC=O | 2.8 |

## C16H26N2O3S2 (±0.3 kcal/mol)

| isomer | relative enthalpy (kcal/mol) |
| --- | --- |
| O=C(NCO[C@]12CCCN[C@H]1CCC2)[C@@]12CCO[C@@H]1SCSC2 | 0.0 |
| O=C(NCO[C@]12CCCN[C@@H]1CCC2)[C@]12CCO[C@H]1SCSC2 | 1.6 |
| O=C(NCO[C@]12CCCN[C@@H]1CCC2)[C@]12CCO[C@@H]1SCSC2 | 3.2 |
| O=C(NCO[C@]12CCCN[C@H]1CCC2)[C@@]12CCO[C@H]1SCSC2 | 3.7 |

## C13H12ClNO2 (±0.3 kcal/mol)

| isomer | relative enthalpy (kcal/mol) |
| --- | --- |
| C=C(C)[C@H]1C(=O)NC(=O)[C@@H]1c1ccc(Cl)cc1 | 0.0 |
| C=C(C)[C@H]1C(=O)NC(=O)[C@H]1c1ccc(Cl)cc1 | 1.8 |

## C8H10O3 (±0.5 kcal/mol)

| isomer | relative enthalpy (kcal/mol) |
| --- | --- |
| CC#C/C=C\[C@H](O)CC(=O)O | 0.0 |
| CC#C[C@H](O)/C=C/CC(=O)O | 7.9 |
| C=CO[C@H](/C=C/C=O)C(C)=O | 9.9 |
| CC#C/C=C/[C@H](O)C(=O)OC | 13.2 |